Computed reaction thermochemistry (isolated molecules, 298.15 K, from a machine-learned potential, ±0.8 kcal/mol)

reaction	heat of reaction (kcal/mol)	Gibbs energy of reaction (kcal/mol)	log10 K
CP(C)C1(C(F)(F)F)OCCC(Sc2cn[nH]c2F)CO1 + ClCl (chlorine) ⇌ CP(C)C1(C(F)(F)F)OCCC(Sc2c(Cl)n[nH]c2F)CO1 + Cl (hydrogen chloride)	-27.6	-27.0	19.8
CP(C)C1(C(F)(F)F)OCCC(Sc2cn[nH]c2F)CO1 + ClCl (chlorine) ⇌ CP(CCl)C1(C(F)(F)F)OCCC(Sc2cn[nH]c2F)CO1 + Cl (hydrogen chloride)	-24.3	-23.9	17.5
CP(C)C1(C(F)(F)F)OCCC(Sc2cn[nH]c2F)CO1 + O[N+](=O)[O-] (nitric acid) ⇌ CP(C)C1(C(F)(F)F)OCCC(Sc2c([N+](=O)[O-])n[nH]c2F)CO1 + O (water)	-22.7	-20.8	15.2
CP(C)C1(C(F)(F)F)OCCC(Sc2cn[nH]c2F)CO1 + OO (hydrogen peroxide) ⇌ CP(C)C1(C(F)(F)F)OCCC(S(=O)c2cn[nH]c2F)CO1 + O (water)	-46.0	-44.8	32.8
O=[N+]([O-])c1ccc2nc(F)[nH]c2c1 + 3 [H][H] (hydrogen) ⇌ Nc1ccc2nc(F)[nH]c2c1 + 2 O (water)	-107.8	-104.8	76.8
O=[N+]([O-])c1ccc2nc(F)[nH]c2c1 + O[N+](=O)[O-] (nitric acid) ⇌ O=[N+]([O-])c1cc2nc(F)[nH]c2cc1[N+](=O)[O-] + O (water)	-18.4	-16.9	12.4
O=[N+]([O-])c1ccc2nc(F)[nH]c2c1 + ClCl (chlorine) ⇌ O=[N+]([O-])c1ccc2nc(F)[nH]c2c1Cl + Cl (hydrogen chloride)	-22.4	-21.9	16.0
O=[N+]([O-])c1ccc2nc(F)[nH]c2c1 + O[N+](=O)[O-] (nitric acid) ⇌ O=[N+]([O-])c1cc([N+](=O)[O-])c2nc(F)[nH]c2c1 + O (water)	-22.2	-20.8	15.2
CC(C)(C)c1cnc(Cl)cn1 + C (methane) ⇌ CC (ethane) + CC(C)c1cnc(Cl)cn1	4.2	2.6	-1.9
CC(C)(C)c1cnc(Cl)cn1 + ClCl (chlorine) ⇌ CC(C)(CCl)c1cnc(Cl)cn1 + Cl (hydrogen chloride)	-28.9	-28.1	20.6
CC(C)(C)c1cnc(Cl)cn1 + O[N+](=O)[O-] (nitric acid) ⇌ CC(C)(C)c1cnc(Cl)c([N+](=O)[O-])n1 + O (water)	-22.4	-21.2	15.5
CC(C)(C)c1cnc(Cl)cn1 + O[N+](=O)[O-] (nitric acid) ⇌ CC(C)(C)c1ncc(Cl)nc1[N+](=O)[O-] + O (water)	-21.1	-19.6	14.4